## Computed reaction enthalpies from bond strengths (isolated molecules, 298.15 K, bond dissociation enthalpies in kJ/mol, from a machine-learned potential, ±1.9 kJ/mol)

Oc1ccno1 + chlorine, ClCl -> hydrogen chloride, Cl + Oc1cc(Cl)no1: ΔH -111.4 kJ/mol
  broken: H-C in Oc1ccno1 485.7, Cl-Cl in chlorine, ClCl 242.0
  formed: H-Cl in hydrogen chloride, Cl 431.1, C-Cl in Oc1cc(Cl)no1 408.0